Bonds broken and formed, computed (gas phase, 298.15 K, bond dissociation enthalpies in kcal/mol, ±0.5 kcal/mol)

CC(=O)NC(O)C(=O)OCS + hydrogen ([H][H]) -> methane (C) + O=CNC(O)C(=O)OCS; broken C-C in CC(=O)NC(O)C(=O)OCS 89.9, H-H in hydrogen ([H][H]) 104.1; formed C-H in methane (C) 104.7, C-H in O=CNC(O)C(=O)OCS 95.3; ΔH 194.0 - 200.0 = -6.0 kcal/mol